Reaction enthalpies from bond strengths, computed (gas phase, 298.15 K, bond dissociation enthalpies in kJ/mol, machine-learned potential, ±2 kJ/mol)

COC(=O)c1cc(OC(C)=O)on1 + S (hydrogen sulfide) -> CC(=O)S + COC(=O)c1cc(O)on1; broken C-O in COC(=O)c1cc(OC(C)=O)on1 274, S-H in S (hydrogen sulfide) 380; formed C-S in CC(=O)S 310, O-H in COC(=O)c1cc(O)on1 331; ΔH 654 - 641 = 13 kJ/mol